Conformers, calculated (gas phase, atoms numbered as in the SMILES, hydrogens last, from a machine-learned potential, ±0.1 kcal/mol):

**C=C[C@@](O/C=N\c1ccccc1)(c1cnon1)[C@@H]1C[C@@H](OC)[C@H]1F**

| conformer | shape | energy above the lowest (kcal/mol) |
| --- | --- | --- |
| 1 | C1-C2-C3-O4 14°; C2-C3-O4-C5 66°; C3-O4-C5-N6 -176°; C5-N6-C7-C8 94°; C2-C3-C13-C14 -169° | 0.00 |
| 2 | C1-C2-C3-O4 123°; C2-C3-O4-C5 -58°; C3-O4-C5-N6 -174°; C5-N6-C7-C8 67°; C2-C3-C13-C14 -131° | 1.03 |
| 3 | C1-C2-C3-O4 14°; C2-C3-O4-C5 65°; C3-O4-C5-N6 174°; C5-N6-C7-C8 -98°; C2-C3-C13-C14 -148° | 2.02 |
| 4 | C1-C2-C3-O4 -130°; C2-C3-O4-C5 47°; C3-O4-C5-N6 178°; C5-N6-C7-C8 -61°; C2-C3-C13-C14 -101° | 2.05 |

**C=C[C@@](O/C=N\c1ccccc1)(c1cnon1)[C@@H]1C[C@H](OC)[C@H]1F**

| conformer | shape | energy above the lowest (kcal/mol) |
| --- | --- | --- |
| 1 | C1-C2-C3-O4 126°; C2-C3-O4-C5 -44°; C3-O4-C5-N6 -161°; C5-N6-C7-C8 89°; C2-C3-C13-C14 -130° | 0.00 |
| 2 | C1-C2-C3-O4 14°; C2-C3-O4-C5 64°; C3-O4-C5-N6 -162°; C5-N6-C7-C8 -59°; C2-C3-C13-C14 40° | 0.62 |
| 3 | C1-C2-C3-O4 16°; C2-C3-O4-C5 65°; C3-O4-C5-N6 178°; C5-N6-C7-C8 -126°; C2-C3-C13-C14 -166° | 1.17 |
| 4 | C1-C2-C3-O4 19°; C2-C3-O4-C5 65°; C3-O4-C5-N6 166°; C5-N6-C7-C8 59°; C2-C3-C13-C14 -151° | 1.59 |
| 5 | C1-C2-C3-O4 127°; C2-C3-O4-C5 -45°; C3-O4-C5-N6 -167°; C5-N6-C7-C8 -61°; C2-C3-C13-C14 -131° | 1.80 |